**Geometry and vibrations of Cc1cncc(F)c1, C6H6FN, computed (gas phase, Å, at the energy minimum)**

Harmonic vibrations (cm^-1): 24, 204, 239, 286, 436, 458, 525, 542, 555, 714, 726, 887, 919, 955, 972, 1022, 1045, 1068, 1164, 1190, 1255, 1307, 1339, 1421, 1458, 1488, 1497, 1514, 1628, 1652, 3045, 3113, 3135, 3167, 3194, 3200
Zero-point energy: 67.7 kcal/mol
Entropy at 298.15 K (vibrations below 60 cm^-1 counted as 60): 346.5 J/(mol K)
Rotational constants (GHz): 3.796, 1.795, 1.228

14
Cc1cncc(F)c1 C6H6FN
N -0.633 -1.790 0.689
F -0.024 0.932 2.929
H -0.146 0.252 -2.713
C -0.113 0.249 1.779
C -0.521 -1.073 1.807
H 0.513 1.908 0.584
H 1.492 0.558 -2.147
H 0.251 1.788 -1.940
C 0.437 0.716 -1.920
C 0.199 0.874 0.589
H -0.443 -1.802 -1.355
C 0.089 0.131 -0.583
H -0.764 -1.551 2.746
C -0.336 -1.193 -0.466